Geometry, computed (isolated molecules, Å, at the energy minimum)

**COC(=O)N1C[C@H](SC)C[C@H]2CCCSC[C@@]21NN, C12H23N3O2S2**

Rotational constants (GHz): 0.336, 0.302, 0.208

42
C12H23N3O2S2
H 0.3207 2.1799 1.7632
H -1.6304 2.0602 -3.3390
C -1.2831 0.9974 3.7442
H -2.0157 0.2474 3.4577
O 1.0057 -2.6830 -1.4954
H -2.1219 2.9455 -0.4595
N 1.6661 0.0432 -1.4203
C 0.7443 1.3491 1.1963
C -0.2090 -0.9807 1.4373
H 0.5402 -5.3732 0.9296
H -1.1126 1.0144 0.2334
H 2.9155 -1.2661 -0.5470
H -1.5050 1.3348 4.7538
C -0.5827 -0.2289 -2.1236
H 1.7229 -0.6227 -2.1816
H 1.7966 -4.7303 -0.1633
H 1.7325 -0.3687 2.0364
H -0.1564 0.3646 -2.9337
C 0.3102 -0.0656 -0.8750
H -1.3460 1.8522 3.0727
H -1.4478 3.9028 -1.7671
H 0.1630 -5.0225 -0.7798
O 0.3399 -3.4170 0.5250
S 0.3894 0.3262 3.7938
N 0.1369 -1.2256 0.0341
H -0.1197 -1.9118 1.9814
C 0.7316 0.0615 2.0350
C 0.7398 -4.7180 0.0891
H -0.5602 -1.2702 -2.4355
N 2.6783 -0.2822 -0.4625
H 1.7709 1.6167 0.9541
H 0.3603 3.2684 -0.3528
C -2.1624 2.0034 -2.3869
H -3.1841 2.3392 -2.5644
H -1.2478 -0.6557 1.5009
S -2.3119 0.2464 -1.9685
C -0.0847 2.4594 -0.9352
C -1.4904 2.8928 -1.3504
C -0.0800 1.1867 -0.0780
H 0.5583 2.3284 -1.8075
H 3.4992 0.2503 -0.7157
C 0.5296 -2.4484 -0.3952

**COC(=O)N1C[C@H](SC)C[C@@H]2CCCSC[C@]21NN, C12H23N3O2S2**

Rotational constants (GHz): 0.408, 0.255, 0.204

42
C12H23N3O2S2
H 0.2449 1.7501 -2.5442
C -1.3594 -0.1815 1.2448
H 3.6379 0.3649 -0.9019
C -1.1301 -1.6160 4.2008
H -1.8579 0.7716 1.4285
C -0.2200 0.8035 -0.7149
H -2.7179 -3.6030 -1.3651
N -2.2091 2.1794 -0.9650
H -1.0536 -4.1091 -1.0384
O -1.7022 -2.4548 0.0372
H -0.9099 2.3000 0.5050
O -1.0368 -1.7490 -1.9848
H 0.3924 -1.2196 1.9060
C -1.2388 -1.5082 -0.8161
H -2.0733 -1.7495 3.6770
H -2.1676 2.4852 -1.9270
N -0.8747 2.0854 -0.4796
H -0.8856 0.4111 -2.7460
H -2.6438 1.2594 -0.9555
H 3.9951 1.9892 -1.4644
H 2.6458 2.2119 0.4674
C -0.0709 -0.2395 2.0533
H 2.3714 1.7969 -3.2832
H -1.3201 -1.6264 5.2712
S -0.3740 -0.0247 3.8216
C 1.1102 0.7670 0.0638
C 0.0140 0.7314 -2.2336
H 3.5094 0.4581 -3.3324
C 2.1325 1.8145 -0.4109
H 1.5216 -0.2240 -0.1461
S 1.3581 -0.3157 -2.8244
C 0.8891 0.8428 1.5775
H 1.8510 0.7249 2.0786
C -1.9614 -3.7121 -0.5928
N -1.0772 -0.3026 -0.1865
C 3.1932 1.2535 -1.3572
H 0.5131 1.8294 1.8708
H 1.6168 2.6612 -0.8680
C 2.6985 0.8999 -2.7526
H -2.0451 -0.9670 1.5328
H -0.4498 -2.4283 3.9533
H -2.3160 -4.3606 0.2008

**COC(=O)N1C[C@H]1C, C5H9NO2**

Rotational constants (GHz): 4.216, 1.377, 1.099

17
C5H9NO2
H 1.5574 3.2632 0.3025
N -0.6091 -0.3877 0.4857
C 0.4012 0.3707 1.0628
O 1.0113 0.0796 2.0604
H -1.6399 0.0482 -2.2673
C -0.4071 -1.8223 0.3801
O 0.5644 1.5152 0.3813
C 1.5301 2.3994 0.9567
H 0.5632 -0.7791 -1.2781
C -0.4102 -0.9657 -0.8391
H 0.5376 -2.2051 0.7409
H 2.5046 1.9206 1.0026
H -2.5011 -1.0928 -1.2311
C -1.5761 -0.9226 -1.7784
H -1.4758 -1.6896 -2.5456
H 1.2281 2.6874 1.9603
H -1.2787 -2.4194 0.6063

**COC(=O)N1C[C@H]1[C@H](C)CO, C7H13NO3**

Rotational constants (GHz): 2.207, 0.665, 0.551

24
C7H13NO3
H -0.5378 -0.4502 -2.5427
O 0.9843 -1.1939 1.4851
C -1.6692 1.1644 1.0683
H 1.2461 -0.4921 -2.1233
H -2.0586 0.1502 1.1806
C 0.2288 -0.3400 -1.7893
H 2.4703 -4.2131 -0.0031
N -0.1302 -0.8713 -0.4825
H 0.9002 0.9829 -0.1844
C 2.1329 -3.3838 0.6071
O -0.6089 1.3930 1.9794
H 2.9750 -2.7893 0.9501
C -1.2414 1.3795 -0.3862
H -2.4636 1.8652 1.3254
H -0.6133 2.9818 -1.7101
C 0.0009 0.5679 -0.6274
H -0.0655 0.5955 2.0041
O 1.2883 -2.6024 -0.2471
H -0.2470 3.2511 -0.0011
H -2.0400 0.9947 -1.0274
H 1.5711 -3.7398 1.4659
H -1.9002 3.4281 -0.5882
C 0.7626 -1.5263 0.3410
C -0.9849 2.8477 -0.6941

**COC(=O)N1C[C@H]2[C@H](CN)CC[C@H](C(C)(C)C)[C@@H]21, C14H26N2O2**

Rotational constants (GHz): 0.470, 0.356, 0.237

44
C14H26N2O2
C -0.5735 1.7967 -3.1026
N 0.1223 3.0569 -2.8487
H 4.9659 1.0819 2.8503
H 4.0117 -0.2762 3.5080
H -0.3809 3.8317 -3.2590
H -1.4169 -1.4937 3.3932
H -2.1060 -1.9040 -1.5334
C 0.2787 0.9047 -0.9089
H -0.6326 1.3660 -0.5305
H 1.1313 0.5361 -2.8416
H -0.6731 1.5551 -4.1675
H -0.4058 -2.3081 0.0309
H -1.2780 -0.6426 -3.4166
O 3.2434 0.7416 1.8696
H -2.5408 0.8186 0.7011
H -2.5938 0.4583 2.4201
H -1.0896 1.0274 1.6980
H -2.2241 -0.2054 -1.1524
C -2.8412 -1.8968 1.1615
H -2.5987 -2.9408 0.9535
O 2.4641 -1.3776 1.7313
H 0.0633 -1.5003 -2.7003
H 1.2641 -0.9967 -0.7359
H -1.5849 1.8852 -2.6970
C -0.6396 -0.6825 -2.5313
C -0.7899 -1.5561 2.5019
N 1.2966 0.3750 0.8385
C 4.3533 0.2219 2.6046
H 0.1083 -0.9694 2.6748
H 2.4185 1.4181 -0.6653
H 1.0341 3.0413 -3.2881
H -3.4967 -1.5344 0.3699
H -0.4874 -2.5955 2.3693
H 1.3528 2.4883 0.2876
C 0.5372 -0.4022 -0.1685
H -3.3993 -1.8617 2.0980
C 1.4668 1.4950 -0.1344
C -1.5116 -1.0198 -1.3055
H 4.9128 -0.4864 1.9990
C 2.3513 -0.1961 1.4945
C -0.7155 -1.2587 0.0118
C -1.5687 -1.0545 1.2851
C 0.1380 0.6569 -2.3941
C -1.9655 0.4026 1.5293

**COC(=O)N1C[C@H]2[C@H](CN)CC[C@@H](C(C)(C)C)[C@@H]21, C14H26N2O2**

Rotational constants (GHz): 0.430, 0.380, 0.218

44
C14H26N2O2
C 1.4842 1.9920 -0.1513
H -1.4813 -4.3972 -0.8007
H 2.3810 -2.5241 -1.2976
H -2.4201 -1.4886 0.0163
H 0.2737 -1.5166 1.4552
C 1.2221 0.4953 0.1269
H 1.5518 0.3073 1.1560
C -0.1948 -0.0432 -0.0098
H 0.9314 -4.5228 -0.6367
H 2.3259 -2.1962 0.4233
H -0.4883 0.0018 -1.0668
H -0.2217 2.6731 1.0199
C 0.8545 2.8149 0.9744
H -4.7139 1.8723 -0.3943
H -1.1243 -5.2661 0.5191
C 0.9117 2.4443 -1.4943
H 3.4575 1.8492 0.7602
O -2.1475 2.1570 -0.1899
H 1.2880 2.5399 1.9381
N -1.0727 -4.3372 0.1234
C -2.3446 1.1541 0.4594
H 1.1653 3.4925 -1.6626
C 2.0059 -0.4586 -0.8123
C -1.7378 -1.2300 0.8278
C 2.9907 2.2652 -0.1355
H -5.4792 1.3449 1.1302
H 1.0448 3.8770 0.8102
H -0.1730 2.3584 -1.5110
N -1.4048 0.2275 0.8142
H 3.4943 1.8512 -1.0085
H 3.0688 -0.2283 -0.7594
H -0.0865 -2.3814 -1.4271
H 0.7600 -3.9643 1.0245
C -4.5831 1.7549 0.6783
C -0.2643 -1.4811 0.5023
C 0.3873 -2.4562 -0.4401
H 1.3307 1.8713 -2.3228
C 0.3199 -3.8987 0.0266
H -2.1228 -1.6051 1.7698
C 1.8411 -1.9639 -0.5311
H -4.3426 2.7213 1.1141
H 3.1666 3.3417 -0.1345
O -3.5490 0.8097 0.9575
H 1.6951 -0.2573 -1.8414